Computed positions (Å) and forces (eV/Å, ±0.009), distorted molecules. Atoms in the order of the SMILES, hydrogens last

C#CCC=C=CCC1CC1:

Energy above the relaxed shape: 1.494 eV

atom x y z Fx Fy Fz
C1 -0.058 -0.542 -4.887 0.137 -0.071 -0.213
C2 -0.666 -0.082 -3.999 -2.328 1.026 2.878
C3 -1.525 0.357 -2.905 1.143 0.201 1.935
C4 -1.688 -0.709 -1.779 -0.650 0.330 -2.033
C5 -1.405 -0.562 -0.528 1.887 0.920 3.191
C6 -0.930 -0.303 0.728 -0.911 -1.318 -2.927
C7 0.455 -0.701 1.239 -3.265 -1.929 -0.380
C8 1.103 0.446 1.780 3.100 4.830 -1.770
C9 2.226 0.311 2.761 -3.192 -2.086 1.346
C10 0.851 1.054 3.113 -0.647 -8.405 0.692
H11 0.513 -0.897 -5.612 2.020 -1.289 -2.671
H12 -1.053 1.232 -2.402 -0.533 -0.324 -0.556
H13 -2.506 0.604 -3.266 -0.371 0.290 -0.209
H14 -2.224 -1.574 -2.134 0.085 -0.472 0.128
H15 -1.665 0.035 1.419 -0.255 0.535 0.616
H16 0.254 -1.457 2.024 0.325 0.286 -0.114
H17 0.920 -1.232 0.428 0.784 0.120 -0.210
H18 1.334 1.312 0.993 -0.598 -2.058 1.394
H19 3.041 0.931 2.767 1.853 1.110 -0.319
H20 2.339 -0.745 3.171 -0.024 1.725 -0.365
H21 0.140 0.393 3.767 1.410 1.575 -1.064
H22 0.853 2.011 3.284 0.029 5.005 0.654

C#CC[C@@H](CN)CC1CC1:

Energy above the relaxed shape: 0.330 eV

atom x y z Fx Fy Fz
C1 -1.826 -0.797 -2.249 -0.002 -0.003 0.004
C2 -0.797 -0.945 -1.637 0.011 0.004 0.003
C3 0.456 -1.087 -0.896 0.000 0.004 -0.008
C4 0.956 0.240 -0.304 0.019 0.038 -0.045
C5 1.206 1.292 -1.388 -0.007 -0.027 -0.001
N6 2.136 0.938 -2.452 -0.013 0.019 -0.015
C7 0.000 0.801 0.747 0.180 -0.179 -0.231
C8 -0.219 -0.101 1.933 0.756 0.214 -1.125
C9 -1.343 -1.099 1.921 -0.300 -0.741 -1.181
C10 -1.433 0.129 2.699 0.623 -0.846 5.688
H11 -2.732 -0.682 -2.789 -0.001 0.002 -0.003
H12 0.313 -1.811 -0.095 -0.003 -0.007 0.009
H13 1.215 -1.500 -1.562 0.000 0.009 0.000
H14 1.913 0.020 0.183 -0.004 0.001 -0.002
H15 0.253 1.549 -1.853 0.007 0.005 -0.002
H16 1.574 2.198 -0.904 0.007 0.006 -0.001
H17 1.764 0.192 -3.023 0.003 0.003 0.003
H18 3.017 0.618 -2.072 0.011 -0.011 0.007
H19 0.394 1.762 1.090 -0.008 -0.001 0.027
H20 -0.965 1.010 0.276 0.001 -0.010 0.005
H21 0.684 -0.411 2.446 -0.095 0.111 0.142
H22 -1.972 -1.121 1.042 0.169 -0.185 -0.175
H23 -1.186 -2.057 2.393 -0.102 0.100 0.154
H24 -2.104 0.902 2.516 -0.929 1.081 -0.787
H25 -1.315 -0.026 3.869 -0.319 0.410 -2.468

COc1ccc(C(=S)CCC(=O)O)cc1:

Energy above the relaxed shape: 4.697 eV

atom x y z Fx Fy Fz
C1 4.418 -0.336 1.363 5.786 2.748 3.672
O2 4.107 0.374 0.222 -0.214 0.025 0.929
C3 2.801 0.479 0.125 -5.054 -0.603 -4.183
C4 2.363 1.077 -1.133 1.625 1.776 1.751
C5 1.083 1.335 -1.461 -4.085 -2.910 1.077
C6 -0.007 0.683 -0.611 5.748 0.980 -0.883
C7 -1.310 0.714 -1.019 -3.642 2.448 0.444
S8 -1.764 0.966 -2.577 -0.247 -0.387 -0.095
C9 -2.330 0.971 0.148 1.633 -12.083 -0.893
C10 -3.616 0.001 -0.106 -1.247 0.213 -3.310
C11 -3.387 -1.569 -0.127 0.602 6.685 0.098
O12 -2.323 -1.964 0.138 3.682 -2.394 0.893
O13 -4.404 -2.264 -0.410 -3.983 1.712 -0.830
C14 0.448 -0.001 0.526 -5.720 -1.024 -0.439
C15 1.699 -0.260 0.778 7.885 1.652 1.036
H16 4.262 -1.369 1.265 -0.869 -1.293 0.249
H17 5.679 -0.239 1.445 -3.357 -0.347 -0.221
H18 4.107 0.236 2.408 0.177 -1.798 -2.739
H19 3.055 1.715 -1.651 0.846 -0.429 -0.404
H20 0.696 1.690 -2.433 0.688 0.333 0.746
H21 -1.901 0.499 1.091 -0.421 1.311 -1.005
H22 -2.688 1.829 0.242 -2.422 7.581 0.641
H23 -4.173 0.301 -1.234 1.606 -0.783 3.352
H24 -4.369 0.106 0.662 -0.310 0.576 0.184
H25 -4.116 -3.117 -0.422 0.939 -4.102 -0.067
H26 -0.334 -0.607 1.101 1.213 1.007 -0.765
H27 2.122 -0.758 1.618 -0.858 -0.894 0.763

C/C(Br)=C/OC(F)(F)F:

Energy above the relaxed shape: 1.489 eV

atom x y z Fx Fy Fz
C1 1.719 -1.492 -0.609 -0.002 0.020 -0.043
C2 0.819 -0.771 0.335 -0.035 0.028 0.093
Br3 1.154 -1.037 2.168 -0.007 0.002 0.005
C4 -0.173 0.019 -0.054 0.226 -0.173 -0.331
O5 -0.996 0.644 0.862 -1.311 0.452 -0.898
C6 -1.786 1.615 0.361 -0.716 -0.508 -0.686
F7 -2.482 2.121 1.354 -0.174 -0.612 -1.309
F8 -1.080 2.589 -0.214 -1.130 -0.995 -0.325
F9 -2.883 1.012 -0.840 3.243 1.765 3.424
H10 2.753 -1.191 -0.452 -0.001 0.002 0.005
H11 1.656 -2.568 -0.453 -0.015 0.004 0.010
H12 1.439 -1.268 -1.638 0.001 -0.005 0.016
H13 -0.393 0.188 -1.098 -0.078 0.020 0.040